## Isomers, computed (gas phase, 298.15 K, machine-learned potential, ±0.3 kcal/mol)

### C11H13N9O3S

| isomer | relative enthalpy (kcal/mol) |
| --- | --- |
| CC(=O)N/C(=N/O)n1nc(/N=C\N2CSc3nnoc3C2)nc1C | 10.6 |
| CC(=O)N/C(=N\O)n1nc(/N=C\N2CSc3nnoc3C2)nc1C | 6.3 |
| CC(=O)N/C(=N/O)n1nc(/N=C/N2CSc3nnoc3C2)nc1C | 4.2 |
| CC(=O)N/C(=N\O)n1nc(/N=C/N2CSc3nnoc3C2)nc1C | 0.0 |

### C6H9FO4S

| isomer | relative enthalpy (kcal/mol) |
| --- | --- |
| CS(=O)(=O)/C=C\C(=O)OCCF | 2.5 |
| CS(=O)(=O)/C=C/C(=O)OCCF | 0.0 |